Bond dissociation enthalpies (calculated, isolated molecules, 298.15 K, ±0.5 kcal/mol):

Clc1ccc(C=CCBr)cc1

| bond | radicals formed | bond dissociation enthalpy (kcal/mol) |
| --- | --- | --- |
| C-Cl | [Cl] + BrCC=Cc1cc[c]cc1 | 97.2 |
| C-C | Clc1cc[c]cc1 + [CH]=CCBr | 118.0 |
| C-C | [CH]=Cc1ccc(Cl)cc1 + [CH2]Br | 101.1 |
| C-Br | [CH2]C=Cc1ccc(Cl)cc1 + [Br] | 51.8 |
| C-H | Clc1[c]cc(C=CCBr)cc1 + [H] | 114.5 |
| C-H | Clc1c[c]c(C=CCBr)cc1 + [H] | 112.4 |
| C-H | Clc1ccc([C]=CCBr)cc1 + [H] | 104.3 |
| C-H | Clc1ccc(C=[C]CBr)cc1 + [H] | 107.2 |
| C-H | Clc1ccc(C=C[CH]Br)cc1 + [H] | 81.4 |

Clc1ccc(C=CCCc2ccccc2)cc1

| bond | radicals formed | bond dissociation enthalpy (kcal/mol) |
| --- | --- | --- |
| C-Cl | [Cl] + [c]1ccc(C=CCCc2ccccc2)cc1 | 97.4 |
| C-C | Clc1cc[c]cc1 + [CH]=CCCc1ccccc1 | 117.8 |
| C-C | [CH]=Cc1ccc(Cl)cc1 + [CH2]Cc1ccccc1 | 102.0 |
| C-C | [CH2]C=Cc1ccc(Cl)cc1 + [CH2]c1ccccc1 | 58.8 |
| C-C | [CH2]CC=Cc1ccc(Cl)cc1 + [c]1ccccc1 | 103.8 |
| C-H | Clc1[c]cc(C=CCCc2ccccc2)cc1 + [H] | 114.2 |
| C-H | Clc1c[c]c(C=CCCc2ccccc2)cc1 + [H] | 112.2 |
| C-H | Clc1ccc([C]=CCCc2ccccc2)cc1 + [H] | 102.3 |
| C-H | Clc1ccc(C=[C]CCc2ccccc2)cc1 + [H] | 108.1 |
| C-H | Clc1ccc(C=C[CH]Cc2ccccc2)cc1 + [H] | 80.7 |
| C-H | Clc1ccc(C=CC[CH]c2ccccc2)cc1 + [H] | 88.3 |
| C-H | Clc1ccc(C=CCCc2[c]cccc2)cc1 + [H] | 112.4 |
| C-H | Clc1ccc(C=CCCc2c[c]ccc2)cc1 + [H] | 112.5 |
| C-H | Clc1ccc(C=CCCc2cc[c]cc2)cc1 + [H] | 112.9 |

Clc1ccc(CC=CBr)cc1

| bond | radicals formed | bond dissociation enthalpy (kcal/mol) |
| --- | --- | --- |
| C-Cl | [Cl] + BrC=CCc1cc[c]cc1 | 97.1 |
| C-C | Clc1cc[c]cc1 + [CH2]C=CBr | 88.0 |
| C-C | [CH2]c1ccc(Cl)cc1 + [CH]=CBr | 88.2 |
| C-Br | [CH]=CCc1ccc(Cl)cc1 + [Br] | 81.2 |
| C-H | Clc1[c]cc(CC=CBr)cc1 + [H] | 114.4 |
| C-H | Clc1c[c]c(CC=CBr)cc1 + [H] | 112.8 |
| C-H | Clc1ccc([CH]C=CBr)cc1 + [H] | 78.4 |
| C-H | Clc1ccc(C[C]=CBr)cc1 + [H] | 106.8 |
| C-H | Clc1ccc(CC=[C]Br)cc1 + [H] | 109.0 |

FC(F)(F)C=CCC(F)(F)F

| bond | radicals formed | bond dissociation enthalpy (kcal/mol) |
| --- | --- | --- |
| C-F | [F] + F[C](F)C=CCC(F)(F)F | 115.6 |
| C-C | F[C](F)F + [CH]=CCC(F)(F)F | 109.0 |
| C-C | [CH]=CC(F)(F)F + [CH2]C(F)(F)F | 104.6 |
| C-C | [CH2]C=CC(F)(F)F + F[C](F)F | 85.5 |
| C-F | F[C](F)CC=CC(F)(F)F + [F] | 127.6 |
| C-H | FC(F)(F)[C]=CCC(F)(F)F + [H] | 114.2 |
| C-H | FC(F)(F)C=[C]CC(F)(F)F + [H] | 111.3 |
| C-H | FC(F)(F)[CH]C=CC(F)(F)F + [H] | 90.3 |

FC(F)(F)CC=CC1CC1

| bond | radicals formed | bond dissociation enthalpy (kcal/mol) |
| --- | --- | --- |
| C-F | [F] + F[C](F)CC=CC1CC1 | 128.1 |
| C-C | F[C](F)F + [CH2]C=CC1CC1 | 84.7 |
| C-C | [CH2]C(F)(F)F + [CH]=CC1CC1 | 103.5 |
| C-C | [CH]=CCC(F)(F)F + [CH]1CC1 | 111.0 |
| C-H | FC(F)(F)[CH]C=CC1CC1 + [H] | 86.1 |
| C-H | FC(F)(F)C[C]=CC1CC1 + [H] | 110.1 |
| C-H | FC(F)(F)CC=[C]C1CC1 + [H] | 107.0 |
| C-H | FC(F)(F)CC=C[C]1CC1 + [H] | 94.8 |
| C-H | FC(F)(F)CC=CC1[CH]C1 + [H] | 108.7 |

FC(F)(F)CC=CCl

| bond | radicals formed | bond dissociation enthalpy (kcal/mol) |
| --- | --- | --- |
| C-F | [F] + F[C](F)CC=CCl | 127.7 |
| C-C | F[C](F)F + [CH2]C=CCl | 84.5 |
| C-C | [CH2]C(F)(F)F + [CH]=CCl | 104.6 |
| C-Cl | [CH]=CCC(F)(F)F + [Cl] | 95.4 |
| C-H | FC(F)(F)[CH]C=CCl + [H] | 86.8 |
| C-H | FC(F)(F)C[C]=CCl + [H] | 110.6 |
| C-H | FC(F)(F)CC=[C]Cl + [H] | 109.6 |

FC(F)(F)OC=CCC1CCC1

| bond | radicals formed | bond dissociation enthalpy (kcal/mol) |
| --- | --- | --- |
| C-F | [F] + F[C](F)OC=CCC1CCC1 | 127.9 |
| C-O | F[C](F)F + [O]C=CCC1CCC1 | 77.9 |
| C-O | [O]C(F)(F)F + [CH]=CCC1CCC1 | 110.2 |
| C-C | [CH]=COC(F)(F)F + [CH2]C1CCC1 | 104.1 |
| C-C | [CH2]C=COC(F)(F)F + [CH]1CCC1 | 75.8 |
| C-H | FC(F)(F)O[C]=CCC1CCC1 + [H] | 112.2 |
| C-H | FC(F)(F)OC=[C]CC1CCC1 + [H] | 111.5 |
| C-H | FC(F)(F)OC=C[CH]C1CCC1 + [H] | 85.6 |
| C-H | FC(F)(F)OC=CC[C]1CCC1 + [H] | 98.9 |
| C-H | FC(F)(F)OC=CCC1[CH]CC1 + [H] | 100.3 |
| C-H | FC(F)(F)OC=CCC1C[CH]C1 + [H] | 100.4 |

FC(F)(F)OCC=CCl

| bond | radicals formed | bond dissociation enthalpy (kcal/mol) |
| --- | --- | --- |
| C-F | [F] + F[C](F)OCC=CCl | 128.2 |
| C-O | F[C](F)F + [O]CC=CCl | 104.2 |
| C-O | [O]C(F)(F)F + [CH2]C=CCl | 81.1 |
| C-C | [CH2]OC(F)(F)F + [CH]=CCl | 101.4 |
| C-Cl | [CH]=CCOC(F)(F)F + [Cl] | 95.0 |
| C-H | FC(F)(F)O[CH]C=CCl + [H] | 83.3 |
| C-H | FC(F)(F)OC[C]=CCl + [H] | 111.4 |
| C-H | FC(F)(F)OCC=[C]Cl + [H] | 109.3 |